Bond lengths and angles of COCOC(=O)[C@@H](N)N(C)C, computed (isolated molecules, atoms numbered as in the SMILES, hydrogens last)

bond,length (Å)
C1-O2,1.420
O2-C3,1.370
C3-O4,1.446
O4-C5,1.338
C5=O6,1.207
C5-C7,1.526
C7-N8,1.438
C7-N9,1.466
N9-C10,1.454
N9-C11,1.454

angle,value (degrees)
C1-O2-C3,113.0
O2-C3-O4,108.2
C3-O4-C5,114.5
O4-C5-O6,123.6
O4-C5-C7,111.9
O6-C5-C7,124.4
C5-C7-N8,107.3
C5-C7-N9,111.4
N8-C7-N9,114.0
C7-N9-C10,113.3
C7-N9-C11,114.2
C10-N9-C11,111.0